Conformers, computed (gas phase, atoms numbered as in the SMILES, hydrogens last, machine-learned potential, ±0.1 kcal/mol)

C[C@H](CC(=O)O)[N+](=O)[O-]:

conformer,shape,ΔE (kcal/mol)
1,C1-C2-C3-C4 177°; C2-C3-C4-O5 -12°; C3-C4-O6-H16 179°; C1-C2-N7-O8 -77°,0.00
2,C1-C2-C3-C4 -176°; C2-C3-C4-O5 159°; C3-C4-O6-H16 180°; C1-C2-N7-O8 -76°,1.20
3,C1-C2-C3-C4 -66°; C2-C3-C4-O5 1°; C3-C4-O6-H16 179°; C1-C2-N7-O8 -23°,1.54
4,C1-C2-C3-C4 66°; C2-C3-C4-O5 -126°; C3-C4-O6-H16 179°; C1-C2-N7-O8 -91°,1.90
5,C1-C2-C3-C4 -58°; C2-C3-C4-O5 75°; C3-C4-O6-H16 177°; C1-C2-N7-O8 -139°,2.76

C=C[C@H](CF)N/C=C/N:

conformer,shape,ΔE (kcal/mol)
1,C1-C2-C3-C4 109°; C2-C3-C4-F5 175°; C2-C3-N6-C7 -80°; C3-N6-C7-C8 15°; C7-C8-N9-H19 -134°,0.00
2,C1-C2-C3-C4 -112°; C2-C3-C4-F5 -179°; C2-C3-N6-C7 -69°; C3-N6-C7-C8 -128°; C7-C8-N9-H19 -137°,0.01
3,C1-C2-C3-C4 102°; C2-C3-C4-F5 175°; C2-C3-N6-C7 -74°; C3-N6-C7-C8 -126°; C7-C8-N9-H19 -137°,0.32
4,C1-C2-C3-C4 -111°; C2-C3-C4-F5 -64°; C2-C3-N6-C7 -64°; C3-N6-C7-C8 -15°; C7-C8-N9-H19 -9°,1.00
5,C1-C2-C3-C4 135°; C2-C3-C4-F5 66°; C2-C3-N6-C7 -168°; C3-N6-C7-C8 15°; C7-C8-N9-H19 133°,1.94

C[C@H]1CCNC[C@H]1N(C)C:

conformer,shape,ΔE (kcal/mol)
1,C6-C7-N8-C9 -56°; C1 on C2 axial; N8 on C7 equatorial,0.00
2,C6-C7-N8-C9 -72°; C1 on C2 equatorial; N8 on C7 axial,2.25
3,C6-C7-N8-C9 34°; C1 on C2 axial; N8 on C7 equatorial,2.37
4,C6-C7-N8-C9 163°; C1 on C2 equatorial; N8 on C7 axial,2.99
5,C6-C7-N8-C9 49°; C1 on C2 equatorial; N8 on C7 axial,3.14